Relaxed molecules: computed positions (Å); atoms in no particular order

32
C12H16BClO2
C 0.630 -0.398 -0.994
C -0.460 -1.159 -1.739
H 1.585 -0.920 -1.078
C 1.402 0.458 1.230
H -0.536 -2.172 -1.338
H -2.286 -1.259 0.348
C 3.577 1.626 2.538
C 3.579 0.259 2.294
C -1.072 0.500 0.604
C -2.166 -0.277 -0.121
H 0.602 2.454 1.192
C 1.430 1.827 1.490
H -1.752 0.521 -2.064
H -3.121 0.242 -0.013
H 0.152 -1.214 0.917
H -0.999 1.496 0.158
H 0.770 0.591 -1.442
H -3.850 0.219 -3.192
H -0.187 -1.261 -2.791
C 0.273 -0.213 0.486
H -3.791 -3.031 -2.568
Cl 4.923 2.350 3.355
B -2.978 -1.293 -2.314
O -3.956 -0.727 -3.089
C -1.828 -0.477 -1.610
H 4.416 -0.345 2.614
H 2.522 3.477 2.345
H -1.332 0.636 1.656
C 2.509 2.417 2.143
H 2.490 -1.377 1.457
O -3.038 -2.639 -2.120
C 2.493 -0.310 1.645

Bonds of each atom but hydrogen, with their lengths:
C1: C2 1.524, H3 1.092, H17 1.095, C20 1.534
C2: C1 1.524, H5 1.092, H19 1.092, C25 1.534
C4: C12 1.394, C20 1.509, C32 1.397
C7: C8 1.389, Cl22 1.733, C29 1.386
C8: C7 1.389, H26 1.081, C32 1.387
C9: C10 1.525, H16 1.094, C20 1.527, H28 1.092
C10: H6 1.095, C9 1.525, H14 1.092, C25 1.540
C12: C4 1.394, H11 1.081, C29 1.392
C20: C1 1.534, C4 1.509, C9 1.527, H15 1.097
Cl22: C7 1.733
B23: O24 1.370, C25 1.576, O31 1.361
O24: H18 0.957, B23 1.370
C25: C2 1.534, C10 1.540, H13 1.099, B23 1.576
C29: C7 1.386, C12 1.392, H27 1.079
O31: H21 0.960, B23 1.361
C32: C4 1.397, C8 1.387, H30 1.083

Aromatic bonds: C4:C12, C4:C32, C7:C8, C7:C29, C8:C32, C12:C29

SMILES: OB(O)[C@H]1CC[C@H](c2ccc(Cl)cc2)CC1

Atoms in the order of the SMILES: O24, B23, O31, C25, C10, C9, C20, C4, C32, C8, C7, Cl22, C29, C12, C1, C2


31
C12H17NO
H 0.843 -1.695 2.146
H -0.833 0.811 -1.002
C 0.540 -0.673 2.340
H 0.676 1.043 -3.711
C 0.525 0.250 1.299
H -1.079 1.062 -3.509
H -2.234 -0.817 -2.265
C 0.038 0.197 -1.230
N -0.523 1.398 5.210
H -0.332 -0.099 -4.610
O 1.274 0.874 -0.987
C 1.126 -1.485 -2.754
H 2.048 -0.907 -2.700
H -0.859 0.652 5.797
H -1.288 -2.155 -1.601
H 0.161 2.296 0.786
C -0.215 1.937 2.864
H 1.179 -2.293 -2.024
C 0.148 1.563 1.581
H 1.478 -1.064 -0.155
H -1.499 -1.999 -3.348
C 0.875 -0.166 -0.080
C -0.213 0.415 -3.657
H -0.492 2.963 3.070
C -0.214 1.004 3.905
C -0.087 -0.593 -2.514
C 0.173 -0.307 3.628
H 1.060 -1.937 -3.744
H 0.196 -1.038 4.425
C -1.354 -1.441 -2.423
H -1.122 2.203 5.266

Bonds of each atom but hydrogen, with their lengths:
C3: H1 1.083, C5 1.391, C27 1.388
C5: C3 1.391, C19 1.395, C22 1.482
C8: H2 1.090, O11 1.430, C22 1.468, C26 1.513
N9: H14 1.007, C25 1.398, H31 1.005
O11: C8 1.430, C22 1.436
C12: H13 1.090, H18 1.090, C26 1.525, H28 1.090
C17: C19 1.385, H24 1.083, C25 1.398
C19: C5 1.395, H16 1.081, C17 1.385
C22: C5 1.482, C8 1.468, O11 1.436, H20 1.084
C23: H4 1.090, H6 1.091, H10 1.089, C26 1.529
C25: N9 1.398, C17 1.398, C27 1.395
C26: C8 1.513, C12 1.525, C23 1.529, C30 1.527
C27: C3 1.388, C25 1.395, H29 1.082
C30: H7 1.090, H15 1.091, H21 1.090, C26 1.527

Aromatic bonds: C3:C5, C3:C27, C5:C19, C17:C19, C17:C25, C25:C27

SMILES: CC(C)(C)[C@@H]1O[C@H]1c1ccc(N)cc1

Atoms in the order of the SMILES: C12, C26, C23, C30, C8, O11, C22, C5, C3, C27, C25, N9, C17, C19